Deprotonation enthalpy by substituent (calculated, gas phase, 298.15 K, ±0.5 kcal/mol)

substituent     molecule                      product                          deprotonation enthalpy (kcal/mol)
dimethylamino   CN(C)CC(CC(=O)O)C(=O)O        CN(C)CC(CC(=O)O)C(=O)[O-]        340.1
dihydroxyboryl  O=C(O)CC(CB(O)O)C(=O)O        O=C(O)CC(CB(O)O)C(=O)[O-]        313.1
fluoro          O=C(O)CC(CF)C(=O)O            O=C(O)CC(CF)C(=O)[O-]            320.9
allyl           C=CCCC(CC(=O)O)C(=O)O         C=CCCC(CC(=O)O)C(=O)[O-]         321.8
H               CC(CC(=O)O)C(=O)O             CC(CC(=O)O)C(=O)[O-]             323.1
4-aminophenyl   Nc1ccc(CC(CC(=O)O)C(=O)O)cc1  Nc1ccc(CC(CC(=O)O)C(=O)[O-])cc1  338.1
carboxy         O=C(O)CC(CC(=O)O)C(=O)O       O=C(O)CC(CC(=O)O)C(=O)[O-]       319.8